Effects of one substituent (calculated, isolated molecules, 298.15 K, ±0.02 eV):

**Deprotonation enthalpy**

substituent	molecule	product	deprotonation enthalpy (eV)
nitro	NCCC(O)C[N+](=O)[O-]	NCCC(O)[CH-][N+](=O)[O-]	15.051
formyl	NCCC(O)CC=O	NCCC(O)[CH-]C=O	15.356
acetyl	CC(=O)CC(O)CCN	CC(=O)[CH-]C(O)CCN	15.388
carboxy	NCCC(O)CC(=O)O	NCCC(O)[CH-]C(=O)O	15.624
methylsulfonyl	CS(=O)(=O)CC(O)CCN	CS(=O)(=O)[CH-]C(O)CCN	15.740
methoxycarbonyl	COC(=O)CC(O)CCN	COC(=O)[CH-]C(O)CCN	15.815
cyano	N#CCC(O)CCN	N#C[CH-]C(O)CCN	15.848
carbamoyl	NCCC(O)CC(N)=O	NCCC(O)[CH-]C(N)=O	15.913

**Proton affinity**

substituent	molecule	product	proton affinity (eV)
H	COCNC(N)=O	COCNC(N)=[OH+]	9.395
silyl	COCNC(=O)N[SiH3]	COCNC(=[OH+])N[SiH3]	9.412
hydroxymethyl	COCNC(=O)NCO	COCNC(=[OH+])NCO	9.418
4-chlorophenyl	COCNC(=O)Nc1ccc(Cl)cc1	COCNC(=[OH+])Nc1ccc(Cl)cc1	9.508
ethyl	CCNC(=O)NCOC	CCNC(=[OH+])NCOC	9.597
carboxymethyl	COCNC(=O)NCC(=O)O	COCNC(=[OH+])NCC(=O)O	9.610
benzyl	COCNC(=O)NCc1ccccc1	COCNC(=[OH+])NCc1ccccc1	9.709
2-hydroxyethyl	COCNC(=O)NCCO	COCNC(=[OH+])NCCO	9.942